**Heats of reaction (calculated, isolated molecules, 298.15 K, machine-learned potential, ±0.03 eV)**

reaction	ΔH (eV)	ΔG (eV)
CSCOC(=O)CC(F)(F)F + methane (C) -> CCC(F)(F)F + CSCOC=O	0.201	0.083
CSCOC(=O)CC(F)(F)F + hydrogen peroxide (OO) -> CS(=O)COC(=O)CC(F)(F)F + water (O)	-2.122	-2.047
CSCOC(=O)CC(F)(F)F + methane (C) -> CC(F)(F)F + CSCOC(C)=O	-0.154	-0.263
CSCOC(=O)CC(F)(F)F + chlorine (ClCl) -> O=C(CC(F)(F)F)OCSCCl + hydrogen chloride (Cl)	-1.178	-1.123
CSCOC(=O)CC(F)(F)F + water (O) -> CSCO + O=C(O)CC(F)(F)F	0.087	0.003
CSCOC(=O)CC(F)(F)F + chlorine (ClCl) -> CSC(Cl)OC(=O)CC(F)(F)F + hydrogen chloride (Cl)	-1.183	-1.164